Tautomeric equilibria, computed (isolated molecules, 298.15 K, machine-learned potential, ±0.4 kcal/mol):

tautomer A	tautomer B	ΔH (A to B) (kcal/mol)	ΔG (A to B) (kcal/mol)
NC(=O)c1ncco1	N=C(O)c1ncco1	12.9	13.3
NCc1coc(N)n1	N=c1[nH]c(CN)co1	9.1	9.2